Electron affinities of radicals (calculated, gas phase, 298.15 K, ±0.02 eV)

radical: anion; electron affinity (eV)
CS[C]1CC(N)OC1=O: CS[C-]1CC(N)OC1=O; 1.865
CSC1C[C](NC(C)=O)C(=O)O1: CSC1C[C-](NC(C)=O)C(=O)O1; 1.903
CSC1CC([N]C(C)=O)C(=O)O1: CSC1CC([N-]C(C)=O)C(=O)O1; 3.222
[CH2]C(=O)NC1CC(SC)OC1=O: [CH2-]C(=O)NC1CC(SC)OC1=O; 1.931
CSC1C[C](O)C(=O)O1: CSC1C[C-](O)C(=O)O1; 1.457
CSC1CC([O])C(=O)O1: CSC1CC([O-])C(=O)O1; 2.813
CS[C]1CC(OC(C)=O)OC1=O: CS[C-]1CC(OC(C)=O)OC1=O; 2.078
[CH2]C(=O)OC1CC(SC)C(=O)O1: [CH2-]C(=O)OC1CC(SC)C(=O)O1; 2.357
CSC1C[C](S(C)(=O)=O)C(=O)O1: CSC1C[C-](S(C)(=O)=O)C(=O)O1; 3.130
[CH2]S(=O)(=O)C1CC(SC)OC1=O: [CH2-]S(=O)(=O)C1CC(SC)OC1=O; 2.752
CS[C]1CC([N+](=O)[O-])OC1=O: CS[C-]1CC([N+](=O)[O-])OC1=O; 2.375
CSC1C[C](c2ccccc2)C(=O)O1: CSC1C[C-](c2ccccc2)C(=O)O1; 2.232